Computed electron affinities of radicals (isolated molecules, 298.15 K, ±0.5 kcal/mol)

radical: anion; electron affinity (kcal/mol)
[C]#Cc1cc(Br)cc(S(C)(=O)=O)c1: [C-]#Cc1cc(Br)cc(S(C)(=O)=O)c1; 88.4
C#Cc1cc(Br)cc(S([CH2])(=O)=O)c1: C#Cc1cc(Br)cc(S([CH2-])(=O)=O)c1; 62.5
N#C[C]1CC(S)C(=O)O1: N#C[C-]1CC(S)C(=O)O1; 47.7
N#CC1C[C](S)C(=O)O1: N#CC1C[C-](S)C(=O)O1; 53.9
N#CC1CC([S])C(=O)O1: N#CC1CC([S-])C(=O)O1; 74.5